Computed enthalpies of isomers (gas phase, 298.15 K)

C11H14F3N3O3 (±0.013 eV)

isomer: enthalpy above the lowest of these (eV)
Cc1nnc(C(=O)N[C@@H]2CCC[C@H](C(F)(F)F)OC2)o1: 0.000
Cc1nnc(C(=O)N[C@@H]2CCC[C@@H](C(F)(F)F)OC2)o1: 0.028

C10H12BrFOS (±0.01 eV)

C[S@@](=O)CC[C@@H](Br)c1ccc(F)cc1: 0.034
C[S@@](=O)CC[C@H](Br)c1ccc(F)cc1: 0.000

C5H9NO2S (±0.008 eV)

CC(=O)N/C=C/OCS: 0.171
CC(=O)N/C=C\OCS: 0.000

C3H10BNO3S (±0.018 eV)

CS[C@@](N)(O)CB(O)O: 0.000
C[S@@](=O)C[C@@H](N)B(O)O: 0.938

C13H9F2NO2 (±0.03 eV)

O=[N+]([O-])c1ccc(-c2cccc(C(F)F)c2)cc1: 2.842
O=[N+]([O-])c1ccc(-c2ccc(C(F)F)cc2)cc1: 2.845
O=C(O)N(c1ccc(F)cc1)c1ccc(F)cc1: 0.000
C#Cc1cc(C(F)F)c2ccc(NO)cc2c1O: 3.159

C11H18 (±0.009 eV)

C1CC[C@@H]2[C@H](C1)C[C@@H]1CC[C@@H]12: 0.216
C1CC[C@@H]2[C@H](C1)C[C@@H]1CC[C@H]12: 0.998
C1CC[C@@H]2[C@@H](C1)C[C@@H]1CC[C@H]12: 0.991
C1CC[C@@H]2[C@@H](C1)C[C@@H]1CC[C@@H]12: 0.000

C11H21ClN2O3 (±0.012 eV)

CN[C@@H]1NCC[C@@H]([C@](O)(OC)[C@H]2CCO2)[C@H]1Cl: 0.000
CN[C@@H]1NCC[C@@H]([C@@](O)(OC)[C@H]2CCO2)[C@H]1Cl: 0.118
CN[C@@H]1NCC[C@@H]([C@@](O)(OC)[C@H]2CCO2)[C@@H]1Cl: 0.268

C10H9NOS (±0.01 eV)

C[S@@](=O)c1cccc(/C=C/C#N)c1: 0.009
C[S@@](=O)c1cccc(/C=C\C#N)c1: 0.000